## Computed conformers (gas phase, atoms numbered as in the SMILES, hydrogens last, ±0.1 kcal/mol)

### O=[N+]([O-])c1ccc(-c2ccc(CCO)[nH]2)cc1

| conformer | shape | relative energy (kcal/mol) |
| --- | --- | --- |
| 1 | O1-N2-C4-C5 180°; C6-C7-C8-C9 17°; C10-C11-C12-C13 -128°; C11-C12-C13-O14 -66°; C12-C13-O14-H26 -180°; hydrogen bond N15-H···O14 2.16 Å | 0.00 |
| 2 | O1-N2-C4-C5 0°; C6-C7-C8-C9 19°; C10-C11-C12-C13 103°; C11-C12-C13-O14 58°; C12-C13-O14-H26 -79° | 1.66 |
| 3 | O1-N2-C4-C5 -179°; C6-C7-C8-C9 -162°; C10-C11-C12-C13 -100°; C11-C12-C13-O14 -58°; C12-C13-O14-H26 83° | 1.68 |
| 4 | O1-N2-C4-C5 -179°; C6-C7-C8-C9 162°; C10-C11-C12-C13 34°; C11-C12-C13-O14 61°; C12-C13-O14-H26 -59° | 2.47 |
| 5 | O1-N2-C4-C5 -178°; C6-C7-C8-C9 160°; C10-C11-C12-C13 -36°; C11-C12-C13-O14 -61°; C12-C13-O14-H26 58° | 2.49 |

### CN(C)/C=C/COO

| conformer | shape | relative energy (kcal/mol) |
| --- | --- | --- |
| 1 | C1-N2-C4-C5 -149°; C4-C5-C6-O7 106°; C5-C6-O7-O8 -70°; C6-O7-O8-H19 80° | 0.00 |
| 2 | C1-N2-C4-C5 7°; C4-C5-C6-O7 -107°; C5-C6-O7-O8 -172°; C6-O7-O8-H19 -119° | 1.05 |
| 3 | C1-N2-C4-C5 149°; C4-C5-C6-O7 110°; C5-C6-O7-O8 172°; C6-O7-O8-H19 117° | 1.12 |
| 4 | C1-N2-C4-C5 -7°; C4-C5-C6-O7 106°; C5-C6-O7-O8 177°; C6-O7-O8-H19 -114° | 1.12 |
| 5 | C1-N2-C4-C5 9°; C4-C5-C6-O7 104°; C5-C6-O7-O8 67°; C6-O7-O8-H19 -101° | 1.42 |

### CN(C)/C=C\COO

| conformer | shape | relative energy (kcal/mol) |
| --- | --- | --- |
| 1 | C1-N2-C4-C5 155°; C4-C5-C6-O7 5°; C5-C6-O7-O8 -70°; C6-O7-O8-H19 86° | 0.00 |
| 2 | C1-N2-C4-C5 4°; C4-C5-C6-O7 83°; C5-C6-O7-O8 -180°; C6-O7-O8-H19 -113° | 1.91 |
| 3 | C1-N2-C4-C5 10°; C4-C5-C6-O7 72°; C5-C6-O7-O8 63°; C6-O7-O8-H19 -82° | 2.01 |
| 4 | C1-N2-C4-C5 -3°; C4-C5-C6-O7 104°; C5-C6-O7-O8 -68°; C6-O7-O8-H19 80° | 2.38 |
| 5 | C1-N2-C4-C5 172°; C4-C5-C6-O7 124°; C5-C6-O7-O8 -69°; C6-O7-O8-H19 86° | 4.05 |

### CCc1ccnc(-c2ccc(C)cc2)n1

| conformer | shape | relative energy (kcal/mol) |
| --- | --- | --- |
| 1 | C1-C2-C3-C4 -107°; N6-C7-C8-C9 0° | 0.00 |
| 2 | C1-C2-C3-C4 -108°; N6-C7-C8-C9 1° | 0.01 |
| 3 | C1-C2-C3-C4 107°; N6-C7-C8-C9 176° | 0.01 |
| 4 | C1-C2-C3-C4 1°; N6-C7-C8-C9 -180° | 0.55 |

### CC(=O)c1coc(S(C)(=O)=O)n1

| conformer | shape | relative energy (kcal/mol) |
| --- | --- | --- |
| 1 | C1-C2-C4-C5 180°; O6-C7-S8-C9 178° | 0.00 |
| 2 | C1-C2-C4-C5 0°; O6-C7-S8-C9 -179° | 2.34 |
| 3 | C1-C2-C4-C5 -180°; O6-C7-S8-C9 0° | 2.38 |
| 4 | C1-C2-C4-C5 0°; O6-C7-S8-C9 0° | 6.46 |

### CN(C)[C@@H]1CCN(C(C)(C)C)C(=O)C1

| conformer | shape | relative energy (kcal/mol) |
| --- | --- | --- |
| 1 | C1-N2-C4-C5 -65°; C6-N7-C8-C9 -22° | 0.00 |
| 2 | C1-N2-C4-C5 -74°; C6-N7-C8-C9 99° | 0.86 |
| 3 | C1-N2-C4-C5 -160°; C6-N7-C8-C9 117° | 1.19 |
| 4 | C1-N2-C4-C5 174°; C6-N7-C8-C9 -111° | 1.32 |
| 5 | C1-N2-C4-C5 -160°; C6-N7-C8-C9 131° | 1.90 |